# Computed reaction thermochemistry (gas phase, 298.15 K, from a machine-learned potential, ±3 kJ/mol)

reaction: type, ΔH (kJ/mol), Gibbs energy of reaction (kJ/mol)
O=C(O)COc1cccc(O)c1 + ClCl → O=C(O)C(Cl)Oc1cccc(O)c1 + Cl: chlorination of a saturated carbon, -113, -111
O=C(O)COc1cccc(O)c1 + CN → CNC(=O)COc1cccc(O)c1 + O: condensation of the acid with methylamine, -45, -41
O=C(O)COc1cccc(O)c1 + O[N+](=O)[O-] → O=C(O)COc1cccc(O)c1[N+](=O)[O-] + O: nitration of the aromatic ring with nitric acid, -117, -107
O=C(O)COc1cccc(O)c1 + CO → COC(=O)COc1cccc(O)c1 + O: esterification with methanol, -23, -16
O=C(O)COc1cccc(O)c1 + O[N+](=O)[O-] → O=C(O)COc1ccc([N+](=O)[O-])c(O)c1 + O: nitration of the aromatic ring with nitric acid, -148, -139
O=C(O)COc1cccc(O)c1 + ClCl → O=C(O)COc1cccc(O)c1Cl + Cl: chlorination of the aromatic ring, -122, -118
O=C(O)COc1cccc(O)c1 + C → CC(=O)O + COc1cccc(O)c1: exchange of groups with methane, 0, -11
O=C(O)COc1cccc(O)c1 + ClCl → O=C(O)COc1cc(O)ccc1Cl + Cl: chlorination of the aromatic ring, -115, -113
O=C(O)COc1cccc([N+](=O)[O-])c1 + C → CC(=O)O + COc1cccc([N+](=O)[O-])c1: exchange of groups with methane, 0, -12
O=C(O)COc1cccc([N+](=O)[O-])c1 + ClCl → O=C(O)COc1cccc([N+](=O)[O-])c1Cl + Cl: chlorination of the aromatic ring, -82, -80
O=C(O)COc1cccc([N+](=O)[O-])c1 + CO → COC(=O)COc1cccc([N+](=O)[O-])c1 + O: esterification with methanol, -23, -17
O=C(O)COc1cccc([N+](=O)[O-])c1 + O[N+](=O)[O-] → O=C(O)COc1ccc([N+](=O)[O-])c([N+](=O)[O-])c1 + O: nitration of the aromatic ring with nitric acid, -81, -74
O=C(O)COc1cccc([N+](=O)[O-])c1 + ClCl → O=C(O)C(Cl)Oc1cccc([N+](=O)[O-])c1 + Cl: chlorination of a saturated carbon, -106, -104
O=C(O)COc1cccc([N+](=O)[O-])c1 + ClCl → O=C(O)COc1ccc(Cl)c([N+](=O)[O-])c1 + Cl: chlorination of the aromatic ring, -91, -88
O=C(O)COc1cccc([N+](=O)[O-])c1 + CN → CNC(=O)COc1cccc([N+](=O)[O-])c1 + O: condensation of the acid with methylamine, -40, -39
O=C(O)COc1cccc([N+](=O)[O-])c1 + C → CCOc1cccc([N+](=O)[O-])c1 + O=CO: exchange of groups with methane, 17, 8
O=C(O)c1cccc(OCBr)c1 + C → Cc1cccc(OCBr)c1 + O=CO: exchange of groups with methane, 40, 29
O=C(O)c1cccc(OCBr)c1 → BrCOc1ccccc1 + O=C=O: loss of carbon dioxide, -17, -63
O=C(O)c1cccc(OCBr)c1 + N → NCOc1cccc(C(=O)O)c1 + Br: exchange of bromine for amino, -5, -3
O=C(O)c1cccc(OCBr)c1 + CN → CNC(=O)c1cccc(OCBr)c1 + O: condensation of the acid with methylamine, -25, -22
O=C(O)c1cccc(OCBr)c1 + Cl → O=C(O)c1cccc(OCCl)c1 + Br: exchange of bromine for chlorine, 7, 6
O=C(O)c1cccc(OCBr)c1 + ClCl → O=C(O)c1ccc(Cl)c(OCBr)c1 + Cl: chlorination of the aromatic ring, -113, -111
O=C(O)c1cccc(OCBr)c1 + CO → COC(=O)c1cccc(OCBr)c1 + O: esterification with methanol, -21, -16
O=C(O)c1cccc(OCBr)c1 + ClCl → O=C(O)c1cc(Cl)cc(OCBr)c1 + Cl: chlorination of the aromatic ring, -119, -116
O=C(O)c1cccc(OCC2CC2)c1 + ClCl → O=C(O)c1cc(OCC2CC2)ccc1Cl + Cl: chlorination of the aromatic ring, -97, -94
O=C(O)c1cccc(OCC2CC2)c1 + CN → CNC(=O)c1cccc(OCC2CC2)c1 + O: condensation of the acid with methylamine, -21, -18
O=C(O)c1cccc(OCC2CC2)c1 + C → Cc1cccc(OCC2CC2)c1 + O=CO: exchange of groups with methane, 44, 32
O=C(O)c1cccc(OCC2CC2)c1 + ClCl → O=C(O)c1cccc(OCC2(Cl)CC2)c1 + Cl: chlorination of a saturated carbon, -121, -117
O=C(O)c1cccc(OCC2CC2)c1 → c1ccc(OCC2CC2)cc1 + O=C=O: loss of carbon dioxide, -14, -59
O=C(O)c1cccc(OCC2CC2)c1 + [H][H] → CC(C)COc1cccc(C(=O)O)c1: opening of the three-membered ring with hydrogen, -160, -127
O=C(O)c1cccc(OCC2CC2)c1 + [H][H] → CCCCOc1cccc(C(=O)O)c1: opening of the three-membered ring with hydrogen, -153, -120
O=C(O)c1cccc(OCC2CC2)c1 + O[N+](=O)[O-] → O=C(O)c1cc(OCC2CC2)ccc1[N+](=O)[O-] + O: nitration of the aromatic ring with nitric acid, -98, -91
O=C(O)c1cccc(OCCO)c1 + C → Cc1cccc(OCCO)c1 + O=CO: exchange of groups with methane, 43, 31
O=C(O)c1cccc(OCCO)c1 + CN → CNC(=O)c1cccc(OCCO)c1 + O: condensation of the acid with methylamine, -25, -22
O=C(O)c1cccc(OCCO)c1 + ClCl → O=C(O)c1cc(OCCO)ccc1Cl + Cl: chlorination of the aromatic ring, -97, -94
O=C(O)c1cccc(OCCO)c1 + ClCl → O=C(O)c1cccc(OC(Cl)CO)c1 + Cl: chlorination of a saturated carbon, -130, -125
O=C(O)c1cccc(OCCO)c1 + ClCl → O=C(O)c1cccc(OCC(O)Cl)c1 + Cl: chlorination of a saturated carbon, -131, -127
O=C(O)c1cccc(OCCO)c1 → C=COc1cccc(C(=O)O)c1 + O: loss of water, 37, -11
O=C(O)c1cccc(OCCO)c1 → OCCOc1ccccc1 + O=C=O: loss of carbon dioxide, -15, -60
O=C(O)c1cccc(OCCO)c1 + C → CCO + COc1cccc(C(=O)O)c1: exchange of groups with methane, 25, 16
O=C(O)c1cccc(OCCc2ccccc2)c1 + C → CCc1ccccc1 + COc1cccc(C(=O)O)c1: exchange of groups with methane, 25, 12
O=C(O)c1cccc(OCCc2ccccc2)c1 + CN → CNC(=O)c1cccc(OCCc2ccccc2)c1 + O: condensation of the acid with methylamine, -24, -19
O=C(O)c1cccc(OCCc2ccccc2)c1 + ClCl → O=C(O)c1cccc(OCCc2ccc(Cl)cc2)c1 + Cl: chlorination of the aromatic ring, -121, -117
O=C(O)c1cccc(OCCc2ccccc2)c1 + ClCl → O=C(O)c1cccc(OCC(Cl)c2ccccc2)c1 + Cl: chlorination of a saturated carbon, -116, -112
O=C(O)c1cccc(OCCc2ccccc2)c1 + ClCl → O=C(O)c1cccc(OCCc2ccccc2Cl)c1 + Cl: chlorination of the aromatic ring, -125, -120
O=C(O)c1cccc(OCCc2ccccc2)c1 → c1ccc(CCOc2ccccc2)cc1 + O=C=O: loss of carbon dioxide, -15, -61
O=C(O)c1cccc(OCCc2ccccc2)c1 + O[N+](=O)[O-] → O=C(O)c1ccc([N+](=O)[O-])c(OCCc2ccccc2)c1 + O: nitration of the aromatic ring with nitric acid, -104, -95
O=C(O)c1cccc(OCCc2ccccc2)c1 + ClCl → O=C(O)c1cccc(OC(Cl)Cc2ccccc2)c1 + Cl: chlorination of a saturated carbon, -133, -129
O=C(O)c1cccc(OCCl)c1 + C → Cc1cccc(OCCl)c1 + O=CO: exchange of groups with methane, 41, 29
O=C(O)c1cccc(OCCl)c1 + CN → CNC(=O)c1cccc(OCCl)c1 + O: condensation of the acid with methylamine, -25, -22
O=C(O)c1cccc(OCCl)c1 + O → O=C(O)c1cccc(OCO)c1 + Cl: exchange of chlorine for hydroxyl, 0, 2
O=C(O)c1cccc(OCCl)c1 + O[N+](=O)[O-] → O=C(O)c1cccc(OCCl)c1[N+](=O)[O-] + O: nitration of the aromatic ring with nitric acid, -80, -73
O=C(O)c1cccc(OCCl)c1 + ClCl → O=C(O)c1cccc(OC(Cl)Cl)c1 + Cl: chlorination of a saturated carbon, -106, -102
O=C(O)c1cccc(OCCl)c1 + O[N+](=O)[O-] → O=C(O)c1ccc([N+](=O)[O-])c(OCCl)c1 + O: nitration of the aromatic ring with nitric acid, -95, -90
O=C(O)c1cccc(OCCl)c1 + ClCl → O=C(O)c1ccc(Cl)c(OCCl)c1 + Cl: chlorination of the aromatic ring, -113, -111
O=C(O)c1cccc(OCCl)c1 → ClCOc1ccccc1 + O=C=O: loss of carbon dioxide, -17, -62
O=C(O)c1cccc(OCF)c1 → FCOc1ccccc1 + O=C=O: loss of carbon dioxide, -18, -63
O=C(O)c1cccc(OCF)c1 + ClCl → O=C(O)c1ccc(Cl)c(OCF)c1 + Cl: chlorination of the aromatic ring, -114, -111
O=C(O)c1cccc(OCF)c1 + C → Cc1cccc(OCF)c1 + O=CO: exchange of groups with methane, 40, 29
O=C(O)c1cccc(OCF)c1 + ClCl → O=C(O)c1cccc(OC(F)Cl)c1 + Cl: chlorination of a saturated carbon, -121, -117
O=C(O)c1cccc(OCF)c1 + O[N+](=O)[O-] → O=C(O)c1cccc(OCF)c1[N+](=O)[O-] + O: nitration of the aromatic ring with nitric acid, -82, -76
O=C(O)c1cccc(OCF)c1 + O[N+](=O)[O-] → O=C(O)c1cc(OCF)cc([N+](=O)[O-])c1 + O: nitration of the aromatic ring with nitric acid, -119, -113
O=C(O)c1cccc(OCF)c1 + CO → COC(=O)c1cccc(OCF)c1 + O: esterification with methanol, -21, -16
O=C(O)c1cccc(OCF)c1 + ClCl → O=C(O)c1cc(OCF)ccc1Cl + Cl: chlorination of the aromatic ring, -97, -95
O=C(O)c1cccc(OC[N+](=O)[O-])c1 + ClCl → O=C(O)c1cccc(OC(Cl)[N+](=O)[O-])c1 + Cl: chlorination of a saturated carbon, -98, -96
O=C(O)c1cccc(OC[N+](=O)[O-])c1 + CN → CNC(=O)c1cccc(OC[N+](=O)[O-])c1 + O: condensation of the acid with methylamine, -23, -20
O=C(O)c1cccc(OC[N+](=O)[O-])c1 → O=[N+]([O-])COc1ccccc1 + O=C=O: loss of carbon dioxide, -18, -64
O=C(O)c1cccc(OC[N+](=O)[O-])c1 + ClCl → O=C(O)c1cc(Cl)cc(OC[N+](=O)[O-])c1 + Cl: chlorination of the aromatic ring, -118, -115
O=C(O)c1cccc(OC[N+](=O)[O-])c1 + ClCl → O=C(O)c1cc(OC[N+](=O)[O-])ccc1Cl + Cl: chlorination of the aromatic ring, -96, -93
O=C(O)c1cccc(OC[N+](=O)[O-])c1 + C → Cc1cccc(OC[N+](=O)[O-])c1 + O=CO: exchange of groups with methane, 39, 27
O=C(O)c1cccc(OC[N+](=O)[O-])c1 + O[N+](=O)[O-] → O=C(O)c1cc(OC[N+](=O)[O-])cc([N+](=O)[O-])c1 + O: nitration of the aromatic ring with nitric acid, -117, -110
O=C(O)c1cccc(OC[N+](=O)[O-])c1 + O[N+](=O)[O-] → O=C(O)c1cc(OC[N+](=O)[O-])ccc1[N+](=O)[O-] + O: nitration of the aromatic ring with nitric acid, -90, -83
O=CCOc1cccc(Br)c1 + [H][H] → OCCOc1cccc(Br)c1: hydrogenation of the C=O bond, -88, -50
O=CCOc1cccc(Br)c1 + ClCl → O=CCOc1cc(Cl)cc(Br)c1 + Cl: chlorination of the aromatic ring, -119, -116
O=CCOc1cccc(Br)c1 + ClCl → O=CCOc1cc(Br)ccc1Cl + Cl: chlorination of the aromatic ring, -113, -111
O=CCOc1cccc(Br)c1 + Cl → O=CCOc1cccc(Cl)c1 + Br: exchange of bromine for chlorine, 4, 4
O=CCOc1cccc(Br)c1 + CO → COC(O)COc1cccc(Br)c1: addition of methanol to the carbonyl group, -59, -2
O=CCOc1cccc(Br)c1 + C → C=O + CCOc1cccc(Br)c1: exchange of groups with methane, 27, 23
O=CCOc1cccc(Br)c1 + O[N+](=O)[O-] → O=CCOc1ccc([N+](=O)[O-])c(Br)c1 + O: nitration of the aromatic ring with nitric acid, -98, -91
O=CCOc1cccc(Br)c1 + O[N+](=O)[O-] → O=CCOc1cc(Br)ccc1[N+](=O)[O-] + O: nitration of the aromatic ring with nitric acid, -98, -93
O=CCOc1cccc(C2CC2)c1 + ClCl → O=CC(Cl)Oc1cccc(C2CC2)c1 + Cl: chlorination of a saturated carbon, -121, -119
O=CCOc1cccc(C2CC2)c1 + ClCl → O=CCOc1cccc(C2CC2)c1Cl + Cl: chlorination of the aromatic ring, -113, -112
O=CCOc1cccc(C2CC2)c1 + O[N+](=O)[O-] → O=CCOc1cccc(C2CC2)c1[N+](=O)[O-] + O: nitration of the aromatic ring with nitric acid, -102, -99
O=CCOc1cccc(C2CC2)c1 + [H][H] → OCCOc1cccc(C2CC2)c1: hydrogenation of the C=O bond, -87, -50
O=CCOc1cccc(C2CC2)c1 + O[N+](=O)[O-] → O=CCOc1ccc([N+](=O)[O-])c(C2CC2)c1 + O: nitration of the aromatic ring with nitric acid, -117, -110
O=CCOc1cccc(C2CC2)c1 + [H][H] → CC(C)c1cccc(OCC=O)c1: opening of the three-membered ring with hydrogen, -154, -121
O=CCOc1cccc(C2CC2)c1 + CO → COC(O)COc1cccc(C2CC2)c1: addition of methanol to the carbonyl group, -57, -3
O=CCOc1cccc(C2CC2)c1 + O → OC(O)COc1cccc(C2CC2)c1: hydration of the carbonyl group, -38, 10
O=CCOc1cccc(CO)c1 + O[N+](=O)[O-] → O=CCOc1cc(CO)cc([N+](=O)[O-])c1 + O: nitration of the aromatic ring with nitric acid, -124, -118
O=CCOc1cccc(CO)c1 → O=CCOc1cccc(C=O)c1 + [H][H]: loss of hydrogen from the alcohol, 58, 23
O=CCOc1cccc(CO)c1 + ClCl → O=CCOc1cccc(CO)c1Cl + Cl: chlorination of the aromatic ring, -116, -111
O=CCOc1cccc(CO)c1 + C#N → N#CC(O)COc1cccc(CO)c1: addition of hydrogen cyanide to the carbonyl group, -63, -13
O=CCOc1cccc(CO)c1 + ClCl → O=CCOc1cccc(C(O)Cl)c1 + Cl: chlorination of a saturated carbon, -138, -133
O=CCOc1cccc(CO)c1 + C → C=O + CCOc1cccc(CO)c1: exchange of groups with methane, 28, 25
O=CCOc1cccc(CO)c1 + NO → OCc1cccc(OCC=NO)c1 + O: oxime formation, -56, -46
O=CCOc1cccc(CO)c1 + CN → CN=CCOc1cccc(CO)c1 + O: imine formation with methylamine, -25, -16